Reaction energies, computed (isolated molecules, 298.15 K, ±0.6 kcal/mol):

reaction: type, reaction enthalpy (kcal/mol)
- c1cc2c(o1)CCC2 + ClCl → Clc1cc2c(o1)CCC2 + Cl: chlorination of the aromatic ring, -26.9
- c1cc2c(o1)CCC2 + O[N+](=O)[O-] → O=[N+]([O-])c1coc2c1CCC2 + O: nitration of the aromatic ring with nitric acid, -28.4
- c1cc2c(o1)CCC2 + ClCl → Clc1coc2c1CCC2 + Cl: chlorination of the aromatic ring, -26.7
- c1cc2c(o1)CCC2 + ClCl → ClC1Cc2ccoc2C1 + Cl: chlorination of a saturated carbon, -30.2
- c1cc2c(o1)CCC2 + ClCl → ClC1CCc2occc21 + Cl: chlorination of a saturated carbon, -31.3
- c1cc2c(o1)CCC2 + O[N+](=O)[O-] → O=[N+]([O-])c1cc2c(o1)CCC2 + O: nitration of the aromatic ring with nitric acid, -27.0
- CCC(OC(C)=O)C(C)C + ClCl → CCC(Cl)(OC(C)=O)C(C)C + Cl: chlorination of a saturated carbon, -28.6
- CCC(OC(C)=O)C(C)C + O → CC(=O)O + CCC(O)C(C)C: hydrolysis of the C(=O)-O bond, 4.4
- CCC(OC(C)=O)C(C)C + C → CC + CCC(CC)OC(C)=O: exchange of groups with methane, 3.5
- CCC(OC(C)=O)C(C)C + C → CC + CCC(OC=O)C(C)C: exchange of groups with methane, 9.9
- CCC(OC(C)=O)C(C)C + ClCl → CC(=O)OC(CCCl)C(C)C + Cl: chlorination of a saturated carbon, -28.6
- O=S(=O)(Nc1nnon1)c1ccccc1 + ClCl → O=S(=O)(Nc1nnon1)c1cccc(Cl)c1 + Cl: chlorination of the aromatic ring, -28.0
- O=S(=O)(Nc1nnon1)c1ccccc1 + O[N+](=O)[O-] → O=[N+]([O-])c1ccc(S(=O)(=O)Nc2nnon2)cc1 + O: nitration of the aromatic ring with nitric acid, -27.4
- O=S(=O)(Nc1nnon1)c1ccccc1 + ClCl → O=S(=O)(Nc1nnon1)c1ccc(Cl)cc1 + Cl: chlorination of the aromatic ring, -28.6
- O=S(=O)(Nc1nnon1)c1ccccc1 + O[N+](=O)[O-] → O=[N+]([O-])c1cccc(S(=O)(=O)Nc2nnon2)c1 + O: nitration of the aromatic ring with nitric acid, -27.5
- CC(=O)Oc1ccnc(C#N)c1 + O[N+](=O)[O-] → CC(=O)Oc1ccnc(C#N)c1[N+](=O)[O-] + O: nitration of the aromatic ring with nitric acid, -19.0
- CC(=O)Oc1ccnc(C#N)c1 + O → CC(=O)Oc1ccnc(C(N)=O)c1: addition of water to the C≡N bond, -25.2
- CC(=O)Oc1ccnc(C#N)c1 + O → CC(=O)O + N#Cc1cc(O)ccn1: hydrolysis of the C(=O)-O bond, -3.9
- CC(=O)Oc1ccnc(C#N)c1 + ClCl → CC(=O)Oc1cc(Cl)nc(C#N)c1 + Cl: chlorination of the aromatic ring, -29.1
- CC(=O)Oc1ccnc(C#N)c1 + O[N+](=O)[O-] → CC(=O)Oc1cc(C#N)nc([N+](=O)[O-])c1 + O: nitration of the aromatic ring with nitric acid, -24.8
- CC(=O)Oc1ccnc(C#N)c1 + ClCl → CC(=O)Oc1ccnc(C#N)c1Cl + Cl: chlorination of the aromatic ring, -25.5
- CC(=O)Oc1ccnc(C#N)c1 + ClCl → N#Cc1cc(OC(=O)CCl)ccn1 + Cl: chlorination of a saturated carbon, -21.8
- CC(=O)Oc1ccnc(C#N)c1 + C → CC + N#Cc1cc(OC=O)ccn1: exchange of groups with methane, 10.9
- FC(F)Cc1ccccc1 + C → CCc1ccccc1 + FCF: exchange of groups with methane, 9.2
- FC(F)Cc1ccccc1 + ClCl → FC(F)Cc1ccc(Cl)cc1 + Cl: chlorination of the aromatic ring, -29.2
- FC(F)Cc1ccccc1 + O[N+](=O)[O-] → O=[N+]([O-])c1cccc(CC(F)F)c1 + O: nitration of the aromatic ring with nitric acid, -30.1
- FC(F)Cc1ccccc1 + O[N+](=O)[O-] → O=[N+]([O-])c1ccc(CC(F)F)cc1 + O: nitration of the aromatic ring with nitric acid, -30.0
- FC(F)Cc1ccccc1 + ClCl → FC(F)Cc1cccc(Cl)c1 + Cl: chlorination of the aromatic ring, -29.2
- FC(F)Cc1ccccc1 + ClCl → FC(F)C(Cl)c1ccccc1 + Cl: chlorination of a saturated carbon, -25.6
- FC(F)Cc1ccccc1 + C → CC(F)F + Cc1ccccc1: exchange of groups with methane, 1.7
- FC(F)Cc1ccccc1 + ClCl → FC(F)(Cl)Cc1ccccc1 + Cl: chlorination of a saturated carbon, -30.1
- FC(F)(F)CC=CCCl + [H][H] → FC(F)(F)CCCCCl: hydrogenation of the C=C bond, -29.9
- FC(F)(F)CC=CCCl + C=CC=C → FC(F)(F)CC1CC=CCC1CCl: Diels-Alder reaction with 1,3-butadiene, -39.4
- FC(F)(F)CC=CCCl + ClCl → FC(F)(F)CC=CC(Cl)Cl + Cl: chlorination of a saturated carbon, -26.1
- FC(F)(F)CC=CCCl + O → OCC=CCC(F)(F)F + Cl: exchange of chlorine for hydroxyl, 5.7
- FC(F)(F)CC=CCCl + BrBr → FC(F)(F)CC(Br)C(Br)CCl: addition of bromine to the C=C bond, -24.7
- FC(F)(F)CC=CCCl + O → OC(CCl)CCC(F)(F)F: addition of water to the C=C bond, -13.2
- FC(F)(F)CC=CCCl + Cl → FC(F)(F)CC(Cl)CCCl: addition of hydrogen chloride to the C=C bond, -14.5
- FC(F)(F)CC=CCCl + C → C=CCC(F)(F)F + CCCl: exchange of groups with methane, 3.7
- COc1cccc2ccc(O)cc12 + ClCl → COc1cccc2cc(Cl)c(O)cc12 + Cl: chlorination of the aromatic ring, -29.9
- COc1cccc2ccc(O)cc12 + ClCl → Oc1ccc2cccc(OCCl)c2c1 + Cl: chlorination of a saturated carbon, -27.7
- COc1cccc2ccc(O)cc12 + O[N+](=O)[O-] → COc1ccc([N+](=O)[O-])c2ccc(O)cc12 + O: nitration of the aromatic ring with nitric acid, -28.0
- COc1cccc2ccc(O)cc12 + ClCl → COc1c(Cl)ccc2ccc(O)cc12 + Cl: chlorination of the aromatic ring, -25.8
- COc1cccc2ccc(O)cc12 + O[N+](=O)[O-] → COc1cccc2c([N+](=O)[O-])cc(O)cc12 + O: nitration of the aromatic ring with nitric acid, -26.3
- C[Si](C)(C)CC(=O)CO + CN → CN=C(CO)C[Si](C)(C)C + O: imine formation with methylamine, 0.1
- C[Si](C)(C)CC(=O)CO + C#N → C[Si](C)(C)CC(O)(C#N)CO: addition of hydrogen cyanide to the carbonyl group, -8.0
- C[Si](C)(C)CC(=O)CO → C[Si](C)(C)CC(=O)C=O + [H][H]: loss of hydrogen from the alcohol, 23.4
- C[Si](C)(C)CC(=O)CO + ClCl → C[Si](C)(C)C(Cl)C(=O)CO + Cl: chlorination of a saturated carbon, -25.6
- C[Si](C)(C)CC(=O)CO + O → C[Si](C)(C)CC(O)(O)CO: hydration of the carbonyl group, -3.3
- C[Si](C)(C)CC(=O)CO + C → CC(=O)CO + C[Si](C)(C)C: exchange of groups with methane, 4.3
- C[Si](C)(C)CC(=O)CO + C → CC(=O)C[Si](C)(C)C + CO: exchange of groups with methane, 7.7
- C[Si](C)(C)CC(=O)CO + NO → C[Si](C)(C)CC(CO)=NO + O: oxime formation, -8.3
- CS(=O)(=O)c1cccc(S(=O)(=O)NCC#N)c1 + C → C#N + CCNS(=O)(=O)c1cccc(S(C)(=O)=O)c1: exchange of groups with methane, 5.1
- CS(=O)(=O)c1cccc(S(=O)(=O)NCC#N)c1 + C → CC#N + CNS(=O)(=O)c1cccc(S(C)(=O)=O)c1: exchange of groups with methane, -1.0
- CS(=O)(=O)c1cccc(S(=O)(=O)NCC#N)c1 + ClCl → CS(=O)(=O)c1cc(Cl)cc(S(=O)(=O)NCC#N)c1 + Cl: chlorination of the aromatic ring, -26.4
- CS(=O)(=O)c1cccc(S(=O)(=O)NCC#N)c1 + O[N+](=O)[O-] → CS(=O)(=O)c1cc(S(=O)(=O)NCC#N)ccc1[N+](=O)[O-] + O: nitration of the aromatic ring with nitric acid, -19.3
- CS(=O)(=O)c1cccc(S(=O)(=O)NCC#N)c1 + ClCl → CS(=O)(=O)c1cc(S(=O)(=O)NCC#N)ccc1Cl + Cl: chlorination of the aromatic ring, -24.9
- CS(=O)(=O)c1cccc(S(=O)(=O)NCC#N)c1 + O[N+](=O)[O-] → CS(=O)(=O)c1cccc(S(=O)(=O)NCC#N)c1[N+](=O)[O-] + O: nitration of the aromatic ring with nitric acid, -18.1
- CS(=O)(=O)c1cccc(S(=O)(=O)NCC#N)c1 + ClCl → N#CCNS(=O)(=O)c1cccc(S(=O)(=O)CCl)c1 + Cl: chlorination of a saturated carbon, -22.8
- CS(=O)(=O)c1cccc(S(=O)(=O)NCC#N)c1 + O → CS(=O)(=O)c1cccc(S(=O)(=O)NCC(N)=O)c1: addition of water to the C≡N bond, -24.6
- C=CN(COC)C(=O)O + O → C=CNCOC + O=C(O)O: hydrolysis of the C(=O)-N bond, 7.0
- C=CN(COC)C(=O)O + O → COCN(CCO)C(=O)O: addition of water to the C=C bond, -8.0
- C=CN(COC)C(=O)O + O → COCN(C(=O)O)C(C)O: addition of water to the C=C bond, -12.6
- C=CN(COC)C(=O)O + C=CC=C → COCN(C(=O)O)C1CC=CCC1: Diels-Alder reaction with 1,3-butadiene, -36.7
- C=CN(COC)C(=O)O + BrBr → COCN(C(=O)O)C(Br)CBr: addition of bromine to the C=C bond, -24.7
- C=CN(COC)C(=O)O + [H][H] → CCN(COC)C(=O)O: hydrogenation of the C=C bond, -28.0
- C=CN(COC)C(=O)O + Cl → COCN(C(=O)O)C(C)Cl: addition of hydrogen chloride to the C=C bond, -14.6
- C=CN(COC)C(=O)O + Cl → COCN(CCCl)C(=O)O: addition of hydrogen chloride to the C=C bond, -11.7
- CC(=O)C=CN(C)CCl + [H][H] → CC(O)C=CN(C)CCl: hydrogenation of the C=O bond, -9.9
- CC(=O)C=CN(C)CCl + C#N → CN(C=CC(C)(O)C#N)CCl: addition of hydrogen cyanide to the carbonyl group, -6.6
- CC(=O)C=CN(C)CCl + O → CC(=O)C=CN(C)CO + Cl: exchange of chlorine for hydroxyl, 3.4
- CC(=O)C=CN(C)CCl + CN → CN=C(C)C=CN(C)CCl + O: imine formation with methylamine, 0.8
- CC(=O)C=CN(C)CCl + C → CC=CN(C)CCl + CC=O: exchange of groups with methane, 13.7
- CC(=O)C=CN(C)CCl + [H][H] → CC(=O)CCN(C)CCl: hydrogenation of the C=C bond, -20.7
- CC(=O)C=CN(C)CCl + ClCl → CC(=O)C=CN(C)C(Cl)Cl + Cl: chlorination of a saturated carbon, -25.4
- CC(=O)C=CN(C)CCl + Cl → CC(=O)CC(Cl)N(C)CCl: addition of hydrogen chloride to the C=C bond, -6.7